Conformers (calculated, isolated molecules, atoms numbered as in the SMILES, hydrogens last, machine-learned potential, ±0.1 kcal/mol)

**NS(=O)(=O)c1n[nH]c2ccccc12**

conformer	shape	ΔE (kcal/mol)
1	H14-N1-S2-O3 -50°; N1-S2-C5-N6 -4°	0.00
2	H14-N1-S2-O3 -6°; N1-S2-C5-N6 -88°	1.21
3	H14-N1-S2-O3 134°; N1-S2-C5-N6 -54°	1.42

**CC(=O)N[C@@H]1CCSC[C@@H]2CCSC[C@H]21**

conformer	shape	ΔE (kcal/mol)
1	C1-C2-N4-C5 178°; C2-N4-C5-C6 -148°; C9 on C10 equatorial; C5 on C15 equatorial	0.00
2	C1-C2-N4-C5 177°; C2-N4-C5-C6 -81°; C9 on C10 equatorial; C5 on C15 equatorial	1.67
3	C1-C2-N4-C5 180°; C2-N4-C5-C6 -83°; C9 on C10 equatorial; C5 on C15 equatorial	1.70
4	C1-C2-N4-C5 -176°; C2-N4-C5-C6 56°; C9 on C10 equatorial; C5 on C15 equatorial	2.70

**CC(=O)N[C@@H]1CCSC[C@H]2CCSC[C@@H]21**

conformer	shape	ΔE (kcal/mol)
1	C1-C2-N4-C5 179°; C2-N4-C5-C6 -121°; C9 on C10 equatorial; C5 on C15 equatorial	0.00
2	C1-C2-N4-C5 177°; C2-N4-C5-C6 -126°; C9 on C10 equatorial; C5 on C15 equatorial	2.89
3	C1-C2-N4-C5 179°; C2-N4-C5-C6 -85°; C9 on C10 equatorial; C5 on C15 equatorial	3.35
4	C1-C2-N4-C5 175°; C2-N4-C5-C6 -81°; C9 on C10 equatorial; C5 on C15 equatorial	3.38
5	C1-C2-N4-C5 -180°; C2-N4-C5-C6 -151°; C9 on C10 equatorial; C5 on C15 equatorial	3.68